Computed conformers of C=C[C@H]1O[C@H]1C(=C)C (isolated molecules, atoms numbered as in the SMILES, hydrogens last, from a machine-learned potential, ±0.4 kJ/mol)

conformer	shape	relative energy (kJ/mol)
1	C1-C2-C3-O4 139°; O4-C5-C6-C7 -8°	0.0
2	C1-C2-C3-O4 2°; O4-C5-C6-C7 -11°	3.8
3	C1-C2-C3-O4 140°; O4-C5-C6-C7 157°	9.3
4	C1-C2-C3-O4 15°; O4-C5-C6-C7 -155°	11.2